## Bonds broken and formed (calculated, isolated molecules, 298.15 K, bond dissociation enthalpies in kcal/mol, from a machine-learned potential, ±0.5 kcal/mol)

C=CCC=CCCC + Cl (hydrogen chloride) -> CCl (chloromethane) + C=CCC=CCC
Broken: C-C in C=CCC=CCCC 89.8, Cl-H in Cl (hydrogen chloride) 103.0
Formed: C-Cl in CCl (chloromethane) 83.6, C-H in C=CCC=CCC 101.6
ΔH = 192.8 - 185.2 = 7.6 kcal/mol